**Conformers (calculated, gas phase, atoms numbered as in the SMILES, hydrogens last, ±0.004 eV)**

C[C@H](C#N)C[C@@](C)(CCCO)c1cnnnc1C#N:

{"conformer": "1", "shape": "C1-C2-C5-C6 -179°; C2-C5-C6-C7 52°; C5-C6-C8-C9 174°; C6-C8-C9-C10 -176°; C8-C9-C10-O11 61°", "relative_energy_ev": 0.000}
{"conformer": "2", "shape": "C1-C2-C5-C6 -179°; C2-C5-C6-C7 53°; C5-C6-C8-C9 176°; C6-C8-C9-C10 -177°; C8-C9-C10-O11 -61°", "relative_energy_ev": 0.001}
{"conformer": "3", "shape": "C1-C2-C5-C6 -130°; C2-C5-C6-C7 165°; C5-C6-C8-C9 58°; C6-C8-C9-C10 157°; C8-C9-C10-O11 -65°", "relative_energy_ev": 0.009}
{"conformer": "4", "shape": "C1-C2-C5-C6 177°; C2-C5-C6-C7 155°; C5-C6-C8-C9 -173°; C6-C8-C9-C10 106°; C8-C9-C10-O11 61°", "relative_energy_ev": 0.039}
{"conformer": "5", "shape": "C1-C2-C5-C6 -159°; C2-C5-C6-C7 -56°; C5-C6-C8-C9 176°; C6-C8-C9-C10 100°; C8-C9-C10-O11 61°", "relative_energy_ev": 0.048}

c1ccc2c(c1)NCCCN2:

{"conformer": "1", "shape": "differs in other angles", "relative_energy_ev": 0.000}
{"conformer": "2", "shape": "differs in other angles", "relative_energy_ev": 0.033}
{"conformer": "3", "shape": "differs in other angles", "relative_energy_ev": 0.117}

NCCNC(=O)c1cccc(C(N)=O)c1:

{"conformer": "1", "shape": "H16-N1-C2-C3 167°; N1-C2-C3-N4 -55°; C2-C3-N4-C5 -129°; C3-N4-C5-O6 -5°; N4-C5-C7-C8 -157°", "relative_energy_ev": 0.000}
{"conformer": "2", "shape": "H16-N1-C2-C3 -170°; N1-C2-C3-N4 54°; C2-C3-N4-C5 152°; C3-N4-C5-O6 -3°; N4-C5-C7-C8 177°", "relative_energy_ev": 0.007}
{"conformer": "3", "shape": "H16-N1-C2-C3 172°; N1-C2-C3-N4 61°; C2-C3-N4-C5 83°; C3-N4-C5-O6 -1°; N4-C5-C7-C8 -161°", "relative_energy_ev": 0.021}
{"conformer": "4", "shape": "H16-N1-C2-C3 75°; N1-C2-C3-N4 -60°; C2-C3-N4-C5 -83°; C3-N4-C5-O6 0°; N4-C5-C7-C8 -18°", "relative_energy_ev": 0.026}
{"conformer": "5", "shape": "H16-N1-C2-C3 172°; N1-C2-C3-N4 176°; C2-C3-N4-C5 -80°; C3-N4-C5-O6 -2°; N4-C5-C7-C8 -161°", "relative_energy_ev": 0.046}

CNc1ccc(C(=O)N[C@H]2CCCN2)c(Oc2c[nH]cn2)c1:

{"conformer": "1", "shape": "C1-N2-C3-C4 167°; C5-C6-C7-O8 -24°; C6-C7-N9-C10 168°; C7-N9-C10-C11 91°; C6-C15-O16-C17 -73°", "relative_energy_ev": 0.000}
{"conformer": "2", "shape": "C1-N2-C3-C4 -16°; C5-C6-C7-O8 -25°; C6-C7-N9-C10 168°; C7-N9-C10-C11 87°; C6-C15-O16-C17 -72°", "relative_energy_ev": 0.008}
{"conformer": "3", "shape": "C1-N2-C3-C4 -165°; C5-C6-C7-O8 -14°; C6-C7-N9-C10 178°; C7-N9-C10-C11 77°; C6-C15-O16-C17 -93°", "relative_energy_ev": 0.039}
{"conformer": "4", "shape": "C1-N2-C3-C4 166°; C5-C6-C7-O8 25°; C6-C7-N9-C10 -171°; C7-N9-C10-C11 52°; C6-C15-O16-C17 71°", "relative_energy_ev": 0.085}

F[C@H]1C[C@H](S)CO1:

{"conformer": "1", "shape": "C3-C4-S5-H12 -59°", "relative_energy_ev": 0.000}
{"conformer": "2", "shape": "C3-C4-S5-H12 176°", "relative_energy_ev": 0.009}
{"conformer": "3", "shape": "C3-C4-S5-H12 75°", "relative_energy_ev": 0.016}
{"conformer": "4", "shape": "C3-C4-S5-H12 -63°", "relative_energy_ev": 0.027}

COC(=O)c1nnc(NS(=O)(=O)CCc2cccnc2)[nH]1:

{"conformer": "1", "shape": "C1-O2-C3-O4 0°; O2-C3-C5-N6 -1°; N7-C8-N9-S10 -120°; C8-N9-S10-O11 -59°; N9-S10-C13-C14 61°", "relative_energy_ev": 0.000}
{"conformer": "2", "shape": "C1-O2-C3-O4 1°; O2-C3-C5-N6 5°; N7-C8-N9-S10 132°; C8-N9-S10-O11 56°; N9-S10-C13-C14 -60°", "relative_energy_ev": 0.025}
{"conformer": "3", "shape": "C1-O2-C3-O4 0°; O2-C3-C5-N6 -179°; N7-C8-N9-S10 119°; C8-N9-S10-O11 -170°; N9-S10-C13-C14 -60°", "relative_energy_ev": 0.063}
{"conformer": "4", "shape": "C1-O2-C3-O4 0°; O2-C3-C5-N6 -2°; N7-C8-N9-S10 -131°; C8-N9-S10-O11 -52°; N9-S10-C13-C14 37°", "relative_energy_ev": 0.067}
{"conformer": "5", "shape": "C1-O2-C3-O4 0°; O2-C3-C5-N6 -4°; N7-C8-N9-S10 -137°; C8-N9-S10-O11 -180°; N9-S10-C13-C14 -165°; hydrogen bond N21-H···O12 2.27 Å", "relative_energy_ev": 0.104}